## Bonds broken and formed, computed (isolated molecules, 298.15 K, bond dissociation enthalpies in kJ/mol, machine-learned potential, ±2 kJ/mol)

CC(=O)OC=CCC(F)(F)F + hydrogen fluoride, F -> CC(=O)OC=CCF + fluoroform, FC(F)F
Broken: C-C in CC(=O)OC=CCC(F)(F)F 357.3, F-H in hydrogen fluoride, F 570.3
Formed: C-F in CC(=O)OC=CCF 402.2, C-H in fluoroform, FC(F)F 446.1
ΔH = 927.6 - 848.3 = 79.3 kJ/mol

CSC(N)C(=O)NCOC(C)=O + ammonia, N -> CSC(N)C(=O)NCN + acetic acid, CC(=O)O
Broken: C-O in CSC(N)C(=O)NCOC(C)=O 361.8, N-H in ammonia, N 448.6
Formed: C-N in CSC(N)C(=O)NCN 349.3, O-H in acetic acid, CC(=O)O 457.3
ΔH = 810.4 - 806.6 = 3.8 kJ/mol

C#CN1CCN(Br)CC1 + hydrogen peroxide, OO -> ON1CCN(Br)CC1 + hydroxyacetylene, C#CO
Broken: N-C in C#CN1CCN(Br)CC1 480.3, O-O in hydrogen peroxide, OO 209.5
Formed: N-O in ON1CCN(Br)CC1 262.1, C-O in hydroxyacetylene, C#CO 512.3
ΔH = 689.8 - 774.4 = -84.6 kJ/mol